Electron affinities of radicals (calculated, isolated molecules, 298.15 K, ±0.02 eV)

radical	anion	electron affinity (eV)
Cc1cccc(NC(=O)[CH]O)c1	Cc1cccc(NC(=O)[CH-]O)c1	1.386
Cc1cccc(NC(=O)[CH]F)c1	Cc1cccc(NC(=O)[CH-]F)c1	1.785
Cc1cccc(NC(=O)[CH]CN)c1	Cc1cccc(NC(=O)[CH-]CN)c1	1.932
Cc1cccc(NC(=O)[CH]Cc2ccccc2)c1	Cc1cccc(NC(=O)[CH-]Cc2ccccc2)c1	1.999
Cc1cccc(NC(=O)[CH]S)c1	Cc1cccc(NC(=O)[CH-]S)c1	2.028
Cc1cccc(NC(=O)[CH]Cl)c1	Cc1cccc(NC(=O)[CH-]Cl)c1	2.055
Cc1cccc([N]C(=O)CCN)c1	Cc1cccc([N-]C(=O)CCN)c1	2.759
Cc1cccc([N]C(=O)CCc2ccccc2)c1	Cc1cccc([N-]C(=O)CCc2ccccc2)c1	2.782
Cc1cccc(NC(=O)C[S])c1	Cc1cccc(NC(=O)C[S-])c1	2.856
Cc1cccc([N]C(=O)CCl)c1	Cc1cccc([N-]C(=O)CCl)c1	2.912
Cc1cccc([N]C(=O)CF)c1	Cc1cccc([N-]C(=O)CF)c1	2.912
Cc1cccc(NC(=O)C[O])c1	Cc1cccc(NC(=O)C[O-])c1	2.929
Cc1cccc([N]C(=O)CS)c1	Cc1cccc([N-]C(=O)CS)c1	2.957
Cc1cccc([N]C(=O)CO)c1	Cc1cccc([N-]C(=O)CO)c1	2.998
N#C[CH]C(=O)Nc1cccc(-c2ccccc2)c1	N#C[CH-]C(=O)Nc1cccc(-c2ccccc2)c1	3.014
N#C[CH]C(=O)Nc1cccc(Br)c1	N#C[CH-]C(=O)Nc1cccc(Br)c1	3.134
N#CCC(=O)[N]c1cccc(-c2ccccc2)c1	N#CCC(=O)[N-]c1cccc(-c2ccccc2)c1	3.299
N#CCC(=O)[N]c1cccc(Br)c1	N#CCC(=O)[N-]c1cccc(Br)c1	3.478